Electron affinities of radicals, computed (gas phase, 298.15 K, machine-learned potential, ±0.5 kcal/mol):

radical	anion	electron affinity (kcal/mol)
C=C[C]1CCC(CN)C1=O	C=C[C-]1CCC(CN)C1=O	45.8
C=CC1CC[C](CN)C1=O	C=CC1CC[C-](CN)C1=O	44.9
C=CC1CCC(C[NH])C1=O	C=CC1CCC(C[NH-])C1=O	29.2
C=C[C]1CCC(c2ccc(F)cc2)C1=O	C=C[C-]1CCC(c2ccc(F)cc2)C1=O	48.4
C=CC1CC[C](c2ccc(F)cc2)C1=O	C=CC1CC[C-](c2ccc(F)cc2)C1=O	50.7